Electron affinities of radicals (calculated, isolated molecules, 298.15 K, ±2 kJ/mol)

radical	anion	electron affinity (kJ/mol)
[C]#CC1CC(CN)C(=O)O1	[C-]#CC1CC(CN)C(=O)O1	348
C#CC1C[C](CN)C(=O)O1	C#CC1C[C-](CN)C(=O)O1	193
C#CC1CC(C[NH])C(=O)O1	C#CC1CC(C[NH-])C(=O)O1	142